## Conformers, computed (gas phase, atoms numbered as in the SMILES, hydrogens last, from a machine-learned potential, ±0.4 kJ/mol)

### NCOc1c(N)nnnc1NC(=O)O

conformer,shape,ΔE (kJ/mol)
1,H15-N1-C2-O3 60°; N1-C2-O3-C4 69°; C2-O3-C4-C5 78°; C4-C5-N6-H19 167°; N9-C10-N11-C12 -3°; hydrogen bond O14-H···N9 1.73 Å,0.00
2,H15-N1-C2-O3 135°; N1-C2-O3-C4 -87°; C2-O3-C4-C5 -106°; C4-C5-N6-H19 -22°; N9-C10-N11-C12 2°; hydrogen bond N11-H···N1 2.05 Å; hydrogen bond O14-H···N9 1.72 Å,3.29
3,H15-N1-C2-O3 -154°; N1-C2-O3-C4 97°; C2-O3-C4-C5 121°; C4-C5-N6-H19 166°; N9-C10-N11-C12 -4°; hydrogen bond N11-H···N1 1.94 Å; hydrogen bond O14-H···N9 1.71 Å,3.48
4,H15-N1-C2-O3 158°; N1-C2-O3-C4 -93°; C2-O3-C4-C5 72°; C4-C5-N6-H19 -16°; N9-C10-N11-C12 -1°; hydrogen bond N6-H···N1 2.02 Å; hydrogen bond O14-H···N9 1.72 Å,4.20

### C=CBCC#N

conformer,shape,ΔE (kJ/mol)
1,C1-C2-B3-C4 180°; C2-B3-C4-C5 0°,0.00
2,C1-C2-B3-C4 -179°; C2-B3-C4-C5 180°,5.45
3,C1-C2-B3-C4 1°; C2-B3-C4-C5 180°,12.02
4,C1-C2-B3-C4 0°; C2-B3-C4-C5 67°,14.83

### OCN1CCCO1

conformer,shape,ΔE (kJ/mol)
1,H8-O1-C2-N3 60°; O1-C2-N3-C4 51°,0.00
2,H8-O1-C2-N3 -57°; O1-C2-N3-C4 -179°,6.79
3,H8-O1-C2-N3 -54°; O1-C2-N3-C4 -76°,9.60
4,H8-O1-C2-N3 61°; O1-C2-N3-C4 73°,9.64

### CCC(O)(O)CC=O

conformer,shape,ΔE (kJ/mol)
1,C1-C2-C3-O4 59°; C2-C3-O4-H14 172°; C2-C3-O5-H15 72°; C2-C3-C6-C7 -174°; C3-C6-C7-O8 24°; hydrogen bond O4-H···O8 1.94 Å,0.00
2,C1-C2-C3-O4 -60°; C2-C3-O4-H14 172°; C2-C3-O5-H15 69°; C2-C3-C6-C7 -178°; C3-C6-C7-O8 31°; hydrogen bond O4-H···O8 1.94 Å,0.31
3,C1-C2-C3-O4 -176°; C2-C3-O4-H14 -52°; C2-C3-O5-H15 177°; C2-C3-C6-C7 -56°; C3-C6-C7-O8 119°,7.72

### N#Cc1ccc([C@@H]2C[C@@H]2c2ccco2)cc1

conformer,shape,ΔE (kJ/mol)
1,C5-C6-C7-C8 139°; C8-C9-C10-C11 15°,0.00
2,C5-C6-C7-C8 138°; C8-C9-C10-C11 169°,0.97

### COC[C@@H](F)Cc1ccc(C)cc1

conformer,shape,ΔE (kJ/mol)
1,C1-O2-C3-C4 176°; O2-C3-C4-F5 -72°; C3-C4-C6-C7 63°; C4-C6-C7-C8 -96°,0.00
2,C1-O2-C3-C4 176°; O2-C3-C4-F5 180°; C3-C4-C6-C7 -52°; C4-C6-C7-C8 99°,0.10
3,C1-O2-C3-C4 76°; O2-C3-C4-F5 -76°; C3-C4-C6-C7 66°; C4-C6-C7-C8 87°,1.40
4,C1-O2-C3-C4 -180°; O2-C3-C4-F5 173°; C3-C4-C6-C7 175°; C4-C6-C7-C8 83°,3.65